## Calculated enthalpies of isomers (isolated molecules, 298.15 K)

### C16H30N2O4 (±0.3 kcal/mol)

{"isomer": "CCC(=O)[C@]1(CN)CO[C@H]2CCC[C@H](OCN)[C@@H]2[C@@]1(C)OC", "delta_h_relative_to_the_lowest_isomer_listed_kcal_per_mol": 0.0}
{"isomer": "CCC(=O)[C@]1(CN)CO[C@H]2CCC[C@@H](OCN)[C@@H]2[C@]1(C)OC", "delta_h_relative_to_the_lowest_isomer_listed_kcal_per_mol": 1.4}
{"isomer": "CCC(=O)[C@]1(CN)CO[C@H]2CCC[C@@H](OCN)[C@@H]2[C@@]1(C)OC", "delta_h_relative_to_the_lowest_isomer_listed_kcal_per_mol": 0.0}
{"isomer": "CCC(=O)[C@]1(CN)CO[C@H]2CCC[C@H](OCN)[C@@H]2[C@]1(C)OC", "delta_h_relative_to_the_lowest_isomer_listed_kcal_per_mol": 1.7}

### C10H17F3N2S (±0.3 kcal/mol)

{"isomer": "N[C@H]1CC[C@H]2CNS[C@@H]2[C@@H](C(F)(F)F)CC1", "delta_h_relative_to_the_lowest_isomer_listed_kcal_per_mol": 1.2}
{"isomer": "N[C@H]1CC[C@H]2CNS[C@H]2[C@@H](C(F)(F)F)CC1", "delta_h_relative_to_the_lowest_isomer_listed_kcal_per_mol": 2.6}
{"isomer": "N[C@H]1CC[C@H]2CNS[C@H]2[C@H](C(F)(F)F)CC1", "delta_h_relative_to_the_lowest_isomer_listed_kcal_per_mol": 1.9}
{"isomer": "N[C@H]1CC[C@@H]2CNS[C@H]2[C@H](C(F)(F)F)CC1", "delta_h_relative_to_the_lowest_isomer_listed_kcal_per_mol": 0.0}

### C7H8FNO3S (±0.6 kcal/mol)

{"isomer": "C#C[C@H]1CO[C@@H]([C@@](O)(F)C(N)=O)S1", "delta_h_relative_to_the_lowest_isomer_listed_kcal_per_mol": 30.5}
{"isomer": "O=S(=O)(NCF)c1cccc(O)c1", "delta_h_relative_to_the_lowest_isomer_listed_kcal_per_mol": 5.0}
{"isomer": "COc1cc(S(N)(=O)=O)ccc1F", "delta_h_relative_to_the_lowest_isomer_listed_kcal_per_mol": 15.5}
{"isomer": "O=S(=O)(NCO)c1cccc(F)c1", "delta_h_relative_to_the_lowest_isomer_listed_kcal_per_mol": 7.6}
{"isomer": "O=C(O)COCCc1nc(F)cs1", "delta_h_relative_to_the_lowest_isomer_listed_kcal_per_mol": 0.0}

### C13H17FN4O3S (±0.3 kcal/mol)

{"isomer": "O=C(Nc1cccnn1)[C@H]1CCCC[C@@]2(NO)SCO[C@]12F", "delta_h_relative_to_the_lowest_isomer_listed_kcal_per_mol": 0.0}
{"isomer": "O=C(Nc1cccnn1)[C@H]1CCCC[C@@]2(NO)SCO[C@@]12F", "delta_h_relative_to_the_lowest_isomer_listed_kcal_per_mol": 0.3}
{"isomer": "O=C(Nc1cccnn1)[C@H]1CCCC[C@]2(NO)SCO[C@@]12F", "delta_h_relative_to_the_lowest_isomer_listed_kcal_per_mol": 0.8}
{"isomer": "O=C(Nc1cccnn1)[C@H]1CCCC[C@]2(NO)SCO[C@]12F", "delta_h_relative_to_the_lowest_isomer_listed_kcal_per_mol": 2.3}